## Conformers, calculated (gas phase, atoms numbered as in the SMILES, hydrogens last, ±0.4 kJ/mol)

### C=C(CO/C=C/CCl)SC

conformer: shape | ΔE (kJ/mol)
1: C1-C2-C3-O4 136°; C2-C3-O4-C5 -73°; C3-O4-C5-C6 0°; C5-C6-C7-Cl8 113°; C1-C2-S9-C10 143° | 0.0
2: C1-C2-C3-O4 104°; C2-C3-O4-C5 177°; C3-O4-C5-C6 1°; C5-C6-C7-Cl8 114°; C1-C2-S9-C10 -148° | 2.0
3: C1-C2-C3-O4 -9°; C2-C3-O4-C5 -180°; C3-O4-C5-C6 0°; C5-C6-C7-Cl8 112°; C1-C2-S9-C10 116° | 2.2
4: C1-C2-C3-O4 5°; C2-C3-O4-C5 80°; C3-O4-C5-C6 -5°; C5-C6-C7-Cl8 111°; C1-C2-S9-C10 134° | 2.5

### C=C(CO/C=C/CF)C(F)(F)F

1: C1-C2-C3-O4 2°; C2-C3-O4-C5 -180°; C3-O4-C5-C6 1°; C5-C6-C7-F8 113°; C1-C2-C9-F10 1° | 0.0
2: C1-C2-C3-O4 10°; C2-C3-O4-C5 81°; C3-O4-C5-C6 -5°; C5-C6-C7-F8 -112°; C1-C2-C9-F10 5° | 1.8
3: C1-C2-C3-O4 -110°; C2-C3-O4-C5 -178°; C3-O4-C5-C6 0°; C5-C6-C7-F8 113°; C1-C2-C9-F10 114° | 4.9
4: C1-C2-C3-O4 12°; C2-C3-O4-C5 80°; C3-O4-C5-C6 -4°; C5-C6-C7-F8 0°; C1-C2-C9-F10 127° | 6.9
5: C1-C2-C3-O4 0°; C2-C3-O4-C5 176°; C3-O4-C5-C6 170°; C5-C6-C7-F8 113°; C1-C2-C9-F10 -121° | 8.9

### C=C(CO/C=C/CF)N(C)C

1: C1-C2-C3-O4 101°; C2-C3-O4-C5 179°; C3-O4-C5-C6 1°; C5-C6-C7-F8 112°; C1-C2-N9-C10 -143° | 0.0
2: C1-C2-C3-O4 -109°; C2-C3-O4-C5 67°; C3-O4-C5-C6 176°; C5-C6-C7-F8 110°; C1-C2-N9-C10 7° | 4.8
3: C1-C2-C3-O4 -115°; C2-C3-O4-C5 82°; C3-O4-C5-C6 -2°; C5-C6-C7-F8 113°; C1-C2-N9-C10 149° | 6.9
4: C1-C2-C3-O4 -102°; C2-C3-O4-C5 -179°; C3-O4-C5-C6 -1°; C5-C6-C7-F8 -3°; C1-C2-N9-C10 144° | 7.4
5: C1-C2-C3-O4 102°; C2-C3-O4-C5 180°; C3-O4-C5-C6 -170°; C5-C6-C7-F8 -112°; C1-C2-N9-C10 -5° | 9.2

### C=C(CO/C=C\CF)N(C)C

1: C1-C2-C3-O4 -109°; C2-C3-O4-C5 65°; C3-O4-C5-C6 -160°; C5-C6-C7-F8 111°; C1-C2-N9-C10 7° | 0.0
2: C1-C2-C3-O4 108°; C2-C3-O4-C5 -70°; C3-O4-C5-C6 -171°; C5-C6-C7-F8 124°; C1-C2-N9-C10 -6° | 2.4
3: C1-C2-C3-O4 101°; C2-C3-O4-C5 177°; C3-O4-C5-C6 -161°; C5-C6-C7-F8 122°; C1-C2-N9-C10 -6° | 4.8
4: C1-C2-C3-O4 102°; C2-C3-O4-C5 174°; C3-O4-C5-C6 179°; C5-C6-C7-F8 -123°; C1-C2-N9-C10 -143° | 6.5

### C=C(CO/C=C/CF)P(C)C

1: C1-C2-C3-O4 122°; C2-C3-O4-C5 176°; C3-O4-C5-C6 2°; C5-C6-C7-F8 111°; C1-C2-P9-C10 -104° | 0.0
2: C1-C2-C3-O4 128°; C2-C3-O4-C5 179°; C3-O4-C5-C6 1°; C5-C6-C7-F8 112°; C1-C2-P9-C10 -4° | 0.3
3: C1-C2-C3-O4 -7°; C2-C3-O4-C5 178°; C3-O4-C5-C6 2°; C5-C6-C7-F8 112°; C1-C2-P9-C10 -145° | 1.0
4: C1-C2-C3-O4 -122°; C2-C3-O4-C5 72°; C3-O4-C5-C6 -175°; C5-C6-C7-F8 112°; C1-C2-P9-C10 -153° | 4.4
5: C1-C2-C3-O4 2°; C2-C3-O4-C5 -179°; C3-O4-C5-C6 2°; C5-C6-C7-F8 112°; C1-C2-P9-C10 49° | 6.8

### C=C(CO/C=C\CF)P(C)C

1: C1-C2-C3-O4 123°; C2-C3-O4-C5 -73°; C3-O4-C5-C6 172°; C5-C6-C7-F8 122°; C1-C2-P9-C10 152° | 0.0
2: C1-C2-C3-O4 123°; C2-C3-O4-C5 -72°; C3-O4-C5-C6 -178°; C5-C6-C7-F8 120°; C1-C2-P9-C10 152° | 0.0
3: C1-C2-C3-O4 7°; C2-C3-O4-C5 77°; C3-O4-C5-C6 -167°; C5-C6-C7-F8 115°; C1-C2-P9-C10 -117° | 1.0
4: C1-C2-C3-O4 123°; C2-C3-O4-C5 167°; C3-O4-C5-C6 177°; C5-C6-C7-F8 104°; C1-C2-P9-C10 153° | 2.6
5: C1-C2-C3-O4 123°; C2-C3-O4-C5 175°; C3-O4-C5-C6 -165°; C5-C6-C7-F8 118°; C1-C2-P9-C10 157° | 3.2